## Electron affinities of radicals (calculated, isolated molecules, 298.15 K, ±0.5 kcal/mol)

radical,anion,electron affinity (kcal/mol)
C=CC1=Cc2cccc(OC)c2[N]1,C=Cc1cc2cccc(OC)c2[n-]1,60.7
NC(=O)[CH][SiH2]c1ccco1,NC(=O)[CH-][SiH2]c1ccco1,54.2
COC1=Cc2cccc(C=O)c2[N]1,COc1cc2cccc(C=O)c2[n-]1,62.1
[CH2]C(=O)CC(C)(C)C(C)=O,[CH2-]C(=O)CC(C)(C)C(C)=O,50.2
CC(=O)[CH]C(C)(C)C(C)=O,CC(=O)[CH-]C(C)(C)C(C)=O,51.2
[CH2]C(=O)C(C)(C)CC(C)=O,[CH2-]C(=O)C(C)(C)CC(C)=O,49.5
CN(CP(C)C)C(=O)[CH]C1CCC1,CN(CP(C)C)C(=O)[CH-]C1CCC1,39.0
CCC[N]c1cccc(S(C)(=O)=O)c1,CCC[N-]c1cccc(S(C)(=O)=O)c1,52.6
[CH2]S(=O)(=O)c1cccc(NCCC)c1,[CH2-]S(=O)(=O)c1cccc(NCCC)c1,52.4
[NH]C1CC1C(F)(F)F,[NH-]C1CC1C(F)(F)F,28.1